## Calculated conformers (isolated molecules, atoms numbered as in the SMILES, hydrogens last, ±0.1 kcal/mol)

### CS(=O)(=O)[C@H](C=O)CF

conformer: shape | ΔE (kcal/mol)
1: C1-S2-C5-C6 61°; S2-C5-C6-O7 -145°; S2-C5-C8-F9 64° | 0.00
2: C1-S2-C5-C6 -69°; S2-C5-C6-O7 89°; S2-C5-C8-F9 179° | 0.06
3: C1-S2-C5-C6 57°; S2-C5-C6-O7 -12°; S2-C5-C8-F9 73° | 1.27
4: C1-S2-C5-C6 -75°; S2-C5-C6-O7 93°; S2-C5-C8-F9 69° | 1.83
5: C1-S2-C5-C6 82°; S2-C5-C6-O7 -112°; S2-C5-C8-F9 -55° | 2.35

16
CS(=O)(=O)[C@H](C=O)CF conformer 1, 0.00 kcal/mol
C 1.606 0.735 -0.774
S -0.110 1.125 -0.687
O -0.244 2.365 0.021
O -0.686 0.961 -1.987
C -0.846 -0.120 0.378
C -0.250 -0.084 1.777
O -0.085 -1.082 2.429
C -0.899 -1.503 -0.227
F 0.387 -1.968 -0.450
H 2.017 0.699 0.232
H 1.737 -0.209 -1.290
H 2.051 1.557 -1.329
H -1.867 0.274 0.457
H -0.006 0.917 2.164
H -1.420 -1.480 -1.181
H -1.384 -2.186 0.466

16
CS(=O)(=O)[C@H](C=O)CF conformer 2, 0.06 kcal/mol
C 1.810 0.749 0.994
S 0.343 -0.221 1.081
O 0.697 -1.560 1.446
O -0.643 0.496 1.836
C -0.240 -0.263 -0.619
C -0.717 1.127 -0.997
O 0.018 1.954 -1.474
C -1.359 -1.285 -0.705
F -1.813 -1.293 -2.014
H 2.134 0.868 2.025
H 2.555 0.210 0.417
H 1.580 1.712 0.547
H 0.604 -0.547 -1.247
H -1.775 1.342 -0.784
H -1.004 -2.279 -0.450
H -2.191 -1.010 -0.058

16
CS(=O)(=O)[C@H](C=O)CF conformer 3, 1.27 kcal/mol
C 0.183 -0.600 -1.861
S -0.062 -1.311 -0.271
O 1.154 -1.962 0.126
O -1.298 -2.031 -0.264
C -0.264 0.057 0.884
C -1.387 1.024 0.564
O -2.000 1.067 -0.468
C 1.025 0.805 1.164
F 1.360 1.576 0.062
H -0.700 -0.030 -2.126
H 0.316 -1.452 -2.524
H 1.076 0.016 -1.839
H -0.536 -0.478 1.802
H -1.599 1.735 1.383
H 0.895 1.479 2.011
H 1.835 0.106 1.356

16
CS(=O)(=O)[C@H](C=O)CF conformer 4, 1.83 kcal/mol
C -0.051 2.183 0.063
S -0.764 0.651 0.566
O -1.983 0.462 -0.159
O -0.743 0.583 1.996
C 0.439 -0.553 -0.040
C 0.291 -0.668 -1.544
O 0.951 0.000 -2.302
C 0.272 -1.872 0.693
F -0.916 -2.470 0.325
H -0.792 2.941 0.306
H 0.132 2.157 -1.008
H 0.866 2.352 0.620
H 1.420 -0.135 0.191
H -0.465 -1.379 -1.900
H 1.085 -2.546 0.425
H 0.259 -1.708 1.768

### NC(=O)CC(=O)/C=C(\O)[C@H]1CO1

1: H13-N1-C2-O3 168°; N1-C2-C4-C5 50°; C2-C4-C5-O6 -59°; C4-C5-C7-C8 179°; C7-C8-O9-H18 1°; hydrogen bond N1-H···O6 2.08 Å; hydrogen bond O9-H···O6 1.65 Å | 0.00
2: H13-N1-C2-O3 167°; N1-C2-C4-C5 49°; C2-C4-C5-O6 -54°; C4-C5-C7-C8 178°; C7-C8-O9-H18 1°; hydrogen bond N1-H···O6 2.06 Å; hydrogen bond O9-H···O6 1.65 Å | 0.00
3: H13-N1-C2-O3 -169°; N1-C2-C4-C5 -46°; C2-C4-C5-O6 55°; C4-C5-C7-C8 -179°; C7-C8-O9-H18 0°; hydrogen bond N1-H···O6 2.05 Å; hydrogen bond O9-H···O6 1.65 Å | 0.15

### COC(=O)N(C(=O)[C@H]1CC[C@H]1S(C)(=O)=O)S(=O)(=O)c1cnco1

1: C1-O2-C3-O4 8°; O2-C3-N5-C6 -124°; C3-N5-C6-O7 -168°; N5-C6-C8-C9 26°; C10-C11-S12-C13 -166° | 0.00
2: C1-O2-C3-O4 -1°; O2-C3-N5-C6 131°; C3-N5-C6-O7 -152°; N5-C6-C8-C9 172°; C10-C11-S12-C13 -83° | 0.91
3: C1-O2-C3-O4 -7°; O2-C3-N5-C6 -76°; C3-N5-C6-O7 -5°; N5-C6-C8-C9 -171°; C10-C11-S12-C13 -173° | 1.33
4: C1-O2-C3-O4 5°; O2-C3-N5-C6 -173°; C3-N5-C6-O7 -128°; N5-C6-C8-C9 17°; C10-C11-S12-C13 -178° | 2.56
5: C1-O2-C3-O4 2°; O2-C3-N5-C6 -166°; C3-N5-C6-O7 -49°; N5-C6-C8-C9 158°; C10-C11-S12-C13 33° | 3.35

### COC(=O)N(C(=O)[C@H]1CC[C@@H]1S(C)(=O)=O)S(=O)(=O)c1cnco1

1: C1-O2-C3-O4 -5°; O2-C3-N5-C6 -76°; C3-N5-C6-O7 -1°; N5-C6-C8-C9 83°; C10-C11-S12-C13 -176° | 0.00
2: C1-O2-C3-O4 -11°; O2-C3-N5-C6 179°; C3-N5-C6-O7 -83°; N5-C6-C8-C9 -170°; C10-C11-S12-C13 -69° | 0.98
3: C1-O2-C3-O4 -2°; O2-C3-N5-C6 -28°; C3-N5-C6-O7 -46°; N5-C6-C8-C9 120°; C10-C11-S12-C13 72° | 1.40
4: C1-O2-C3-O4 -6°; O2-C3-N5-C6 -75°; C3-N5-C6-O7 -6°; N5-C6-C8-C9 175°; C10-C11-S12-C13 -178° | 1.62
5: C1-O2-C3-O4 -3°; O2-C3-N5-C6 -24°; C3-N5-C6-O7 -70°; N5-C6-C8-C9 10°; C10-C11-S12-C13 66° | 3.96